**Vibrations (calculated, isolated molecules, harmonic)**

N/C=C/CF, C3H6FN

Harmonic vibrations (cm^-1): 106, 201, 283, 379, 440, 554, 605, 819, 954, 977, 1007, 1067, 1170, 1246, 1281, 1337, 1372, 1419, 1517, 1657, 1738, 3057, 3108, 3165, 3173, 3576, 3685
Zero-point energy: 239 kJ/mol
Entropy at 298.15 K (vibrations below 60 cm^-1 counted as 60): 314.3 J/(mol K)
Rotational constants (GHz): 20.703, 2.129, 2.107

N/C=C/CN, C3H8N2

Harmonic vibrations (cm^-1): 108, 200, 250, 300, 367, 446, 528, 662, 811, 852, 920, 969, 1039, 1074, 1161, 1173, 1233, 1306, 1330, 1375, 1434, 1514, 1651, 1655, 1739, 2982, 3050, 3153, 3166, 3498, 3560, 3588, 3665
Zero-point energy: 304 kJ/mol
Entropy at 298.15 K (vibrations below 60 cm^-1 counted as 60): 321.6 J/(mol K)
Rotational constants (GHz): 20.304, 2.144, 2.099

N/C=C\CN, C3H8N2

Harmonic vibrations (cm^-1): 116, 229, 264, 376, 422, 526, 679, 709, 736, 864, 909, 956, 1034, 1048, 1116, 1179, 1209, 1322, 1328, 1410, 1451, 1517, 1640, 1657, 1715, 3008, 3041, 3180, 3210, 3494, 3511, 3583, 3669
Zero-point energy: 306 kJ/mol
Entropy at 298.15 K (vibrations below 60 cm^-1 counted as 60): 315.0 J/(mol K)
Rotational constants (GHz): 8.327, 4.029, 2.989

N/C=C\N, C2H6N2

Harmonic vibrations (cm^-1): 141, 228, 365, 526, 660, 689, 747, 806, 880, 1008, 1099, 1132, 1290, 1308, 1434, 1648, 1672, 1739, 3216, 3236, 3515, 3521, 3638, 3640
Zero-point energy: 228 kJ/mol
Entropy at 298.15 K (vibrations below 60 cm^-1 counted as 60): 287.4 J/(mol K)
Rotational constants (GHz): 18.070, 6.066, 4.604

N/C=C/O, C2H5NO

Harmonic vibrations (cm^-1): 225, 277, 321, 353, 560, 781, 816, 918, 1055, 1151, 1191, 1311, 1341, 1411, 1653, 1743, 3162, 3205, 3520, 3614, 3837
Zero-point energy: 194 kJ/mol
Entropy at 298.15 K (vibrations below 60 cm^-1 counted as 60): 288.9 J/(mol K)
Rotational constants (GHz): 46.140, 4.064, 3.765

N/C=C/c1ccc(C(F)(F)F)cc1, C9H8F3N

Harmonic vibrations (cm^-1): 7, 43, 91, 112, 160, 203, 260, 273, 368, 390, 409, 419, 432, 460, 517, 582, 585, 603, 646, 664, 749, 775, 818, 846, 858, 869, 964, 975, 987, 1033, 1078, 1095, 1130, 1170, 1196, 1206, 1210, 1273, 1328, 1338, 1347, 1361, 1388, 1448, 1560, 1618, 1656, 1664, 1719, 3147, 3180, 3182, 3192, 3206, 3212, 3574, 3686
Zero-point energy: 408 kJ/mol
Entropy at 298.15 K (vibrations below 60 cm^-1 counted as 60): 448.6 J/(mol K)
Rotational constants (GHz): 2.624, 0.321, 0.302